Tautomeric equilibria, computed (gas phase, 298.15 K, ±2 kJ/mol)

tautomer A: tautomer B; ΔH (A to B) (kJ/mol); ΔG (A to B) (kJ/mol)
C=CC=C(O)C=CCO: C=CCC(=O)C=CCO; -12.6; -10.9
CC=CC(=O)C=CCO: C=CCC(=O)C=CCO; 19.2; 23.4
CC#CC(O)C=CC(O)=CC: CC#CC(O)C=CC(=O)CC; -35.1; -33.6
C=C(O)C(=O)C=CC(O)[SiH3]: CC(=O)C(=O)C=CC(O)[SiH3]; -24.9; -32.4
C=C(O)C(=O)C=CCO: CC(=O)C(=O)C=CCO; -18.5; -22.8
C=C(O)C=CC(O)C(C)(C)C: CC(=O)C=CC(O)C(C)(C)C; -41.4; -43.6
CC(O)=CC(=O)C=CC(O)Cl: CC(=O)CC(=O)C=CC(O)Cl; 11.9; 8.7
C=C(O)CC(=O)C=CC(O)Cl: CC(=O)CC(=O)C=CC(O)Cl; -48.4; -51.8
C=C(O)C=C(O)C=CC(O)Cl: CC(=O)CC(=O)C=CC(O)Cl; -52.3; -55.8
CC(=O)C=C(O)C=CC(O)Cl: CC(=O)CC(=O)C=CC(O)Cl; 18.0; 16.0
C=C(O)C=C(O)C=CC(O)c1ccco1: CC(=O)CC(=O)C=CC(O)c1ccco1; -58.9; -62.0
C=C(O)CC(=O)C=CC(O)c1ccco1: CC(=O)CC(=O)C=CC(O)c1ccco1; -48.3; -51.0
CC(=O)C=C(O)C=CC(O)c1ccco1: CC(=O)CC(=O)C=CC(O)c1ccco1; 20.1; 18.2
CC(O)=CC(=O)C=CC(O)c1ccco1: CC(=O)CC(=O)C=CC(O)c1ccco1; 17.0; 13.3
C=C(O)NC(=O)C=CC(O)C#N: CC(=O)NC(=O)C=CC(O)C#N; -69.5; -67.1
C=C(O)N=C(O)C=CC(O)C#N: CC(=O)NC(=O)C=CC(O)C#N; -107.8; -112.0
CC(O)=NC(=O)C=CC(O)C#N: CC(=O)NC(=O)C=CC(O)C#N; -30.2; -25.8
CC(=O)N=C(O)C=CC(O)C#N: CC(=O)NC(=O)C=CC(O)C#N; -31.7; -28.4
CC(=O)N=C(O)C=CC(O)C=C(O)O: CC(=O)NC(=O)C=CC(O)CC(=O)O; -130.1; -129.9
CC(O)=NC(=O)C=CC(O)C=C(O)O: CC(=O)NC(=O)C=CC(O)CC(=O)O; -131.9; -132.4
C=C(O)N=C(O)C=CC(O)C=C(O)O: CC(=O)NC(=O)C=CC(O)CC(=O)O; -215.9; -220.7
CC(=O)N=C(O)C=CC(O)CC(=O)O: CC(=O)NC(=O)C=CC(O)CC(=O)O; -36.6; -36.2
C=C(O)OC(=O)C=CC(C)O: CC(=O)OC(=O)C=CC(C)O; -77.0; -79.9
C=C(O)OC(O)C=CC(=O)C(=C)O: CC(=O)OC(O)C=CC(=O)C(C)=O; -133.5; -140.0
C=C(O)OC(O)C=CC(=O)C(C)=O: CC(=O)OC(O)C=CC(=O)C(C)=O; -118.0; -119.0
C=C(O)C(=O)C=CC(O)OC(C)=O: CC(=O)OC(O)C=CC(=O)C(C)=O; -20.3; -24.3